Computed bonds broken and formed (gas phase, 298.15 K, bond dissociation enthalpies in kcal/mol, from a machine-learned potential, ±0.5 kcal/mol)

CN(C)CC#CCCN + Br -> CN(C)CC#CCBr + CN: ΔH 9.4 kcal/mol
  broken: C-C in CN(C)CC#CCCN 72.0, Br-H in Br 87.2
  formed: C-Br in CN(C)CC#CCBr 57.1, C-H in CN 92.7

COC(=O)CC#CCBr + N -> CN + O=C(O)CC#CCBr: ΔH 1.2 kcal/mol
  broken: C-O in COC(=O)CC#CCBr 88.1, N-H in N 107.2
  formed: C-N in CN 84.2, O-H in O=C(O)CC#CCBr 109.9

COC(=O)CC#CCC(=O)OC + S -> CS + COC(=O)CC#CCC(=O)O: ΔH -7.0 kcal/mol
  broken: C-O in COC(=O)CC#CCC(=O)OC 87.6, S-H in S 90.9
  formed: C-S in CS 74.4, O-H in COC(=O)CC#CCC(=O)O 111.1

COC(=O)CC#CCO + O -> OC#CCO + COC(C)=O: ΔH 17.2 kcal/mol
  broken: C-C in COC(=O)CC#CCO 119.0, O-H in O 118.6
  formed: C-O in OC#CCO 121.9, C-H in COC(C)=O 98.5